Computed bond dissociation enthalpy by substituent (gas phase, 298.15 K, ±0.02 eV):

substituent	molecule	product	bond dissociation enthalpy (eV)
cyclopropyl	CC(C)(C)c1cccc(C2CC2)c1	CC(C)(C)c1cc[c]c(C2CC2)c1 + [H]	4.871
aminomethyl	CC(C)(C)c1cccc(CN)c1	CC(C)(C)c1cc[c]c(CN)c1 + [H]	4.888
methylthio	CSc1cccc(C(C)(C)C)c1	CSc1[c]ccc(C(C)(C)C)c1 + [H]	4.843
trifluoromethyl	CC(C)(C)c1cccc(C(F)(F)F)c1	CC(C)(C)c1cc[c]c(C(F)(F)F)c1 + [H]	4.964
bromo	CC(C)(C)c1cccc(Br)c1	CC(C)(C)c1cc[c]c(Br)c1 + [H]	4.958
hydroxymethyl	CC(C)(C)c1cccc(CO)c1	CC(C)(C)c1cc[c]c(CO)c1 + [H]	4.901
acetyl	CC(=O)c1cccc(C(C)(C)C)c1	CC(=O)c1[c]ccc(C(C)(C)C)c1 + [H]	4.861
chloro	CC(C)(C)c1cccc(Cl)c1	CC(C)(C)c1cc[c]c(Cl)c1 + [H]	4.977
methylsulfonyl	CC(C)(C)c1cccc(S(C)(=O)=O)c1	CC(C)(C)c1cc[c]c(S(C)(=O)=O)c1 + [H]	4.974
formyl	CC(C)(C)c1cccc(C=O)c1	CC(C)(C)c1cc[c]c(C=O)c1 + [H]	4.929
hydroxy	CC(C)(C)c1cccc(O)c1	CC(C)(C)c1cc[c]c(O)c1 + [H]	4.923
acetamido	CC(=O)Nc1cccc(C(C)(C)C)c1	CC(=O)Nc1[c]ccc(C(C)(C)C)c1 + [H]	4.909
amino	CC(C)(C)c1cccc(N)c1	CC(C)(C)c1cc[c]c(N)c1 + [H]	4.920
nitro	CC(C)(C)c1cccc([N+](=O)[O-])c1	CC(C)(C)c1cc[c]c([N+](=O)[O-])c1 + [H]	5.022
phenyl	CC(C)(C)c1cccc(-c2ccccc2)c1	CC(C)(C)c1cc[c]c(-c2ccccc2)c1 + [H]	4.895
vinyl	C=Cc1cccc(C(C)(C)C)c1	C=Cc1[c]ccc(C(C)(C)C)c1 + [H]	4.876
acetoxy	CC(=O)Oc1cccc(C(C)(C)C)c1	CC(=O)Oc1[c]ccc(C(C)(C)C)c1 + [H]	4.953
carboxy	CC(C)(C)c1cccc(C(=O)O)c1	CC(C)(C)c1cc[c]c(C(=O)O)c1 + [H]	4.949
mercapto	CC(C)(C)c1cccc(S)c1	CC(C)(C)c1cc[c]c(S)c1 + [H]	4.906
H	tert-butylbenzene (CC(C)(C)c1ccccc1)	CC(C)(C)c1cc[c]cc1 + [H]	4.898
dimethylamino	CN(C)c1cccc(C(C)(C)C)c1	CN(C)c1[c]ccc(C(C)(C)C)c1 + [H]	4.830
methoxycarbonyl	COC(=O)c1cccc(C(C)(C)C)c1	COC(=O)c1[c]ccc(C(C)(C)C)c1 + [H]	4.942
tert-butyl	CC(C)(C)c1cccc(C(C)(C)C)c1	CC(C)(C)c1[c]ccc(C(C)(C)C)c1 + [H]	4.838
methoxy	COc1cccc(C(C)(C)C)c1	COc1[c]ccc(C(C)(C)C)c1 + [H]	4.894
benzyl	CC(C)(C)c1cccc(Cc2ccccc2)c1	CC(C)(C)c1cc[c]c(Cc2ccccc2)c1 + [H]	4.895
isopropyl	CC(C)c1cccc(C(C)(C)C)c1	CC(C)c1[c]ccc(C(C)(C)C)c1 + [H]	4.869
methyl	Cc1cccc(C(C)(C)C)c1	Cc1[c]ccc(C(C)(C)C)c1 + [H]	4.892
carbamoyl	CC(C)(C)c1cccc(C(N)=O)c1	CC(C)(C)c1cc[c]c(C(N)=O)c1 + [H]	4.816
cyano	CC(C)(C)c1cccc(C#N)c1	CC(C)(C)c1cc[c]c(C#N)c1 + [H]	4.978
ethynyl	C#Cc1cccc(C(C)(C)C)c1	C#Cc1[c]ccc(C(C)(C)C)c1 + [H]	4.953
fluoro	CC(C)(C)c1cccc(F)c1	CC(C)(C)c1cc[c]c(F)c1 + [H]	5.010
ethyl	CCc1cccc(C(C)(C)C)c1	CCc1[c]ccc(C(C)(C)C)c1 + [H]	4.891